Bonds broken and formed (calculated, gas phase, 298.15 K, bond dissociation enthalpies in kJ/mol, from a machine-learned potential, ±2 kJ/mol)

CC(=O)Nc1ncccc1-c1ccccc1 + chlorine (ClCl) → CC(=O)Nc1nc(Cl)ccc1-c1ccccc1 + hydrogen chloride (Cl); broken C-H in CC(=O)Nc1ncccc1-c1ccccc1 448.3, Cl-Cl in chlorine (ClCl) 242.0; formed C-Cl in CC(=O)Nc1nc(Cl)ccc1-c1ccccc1 390.8, H-Cl in hydrogen chloride (Cl) 431.1; ΔH 690.3 - 821.9 = -131.6 kJ/mol

CC(=O)Nc1ncccc1C(C)=O + ammonia (N) → CC(=O)c1cccnc1N + acetamide (CC(N)=O); broken C-N in CC(=O)Nc1ncccc1C(C)=O 449.6, N-H in ammonia (N) 448.6; formed C-N in CC(=O)c1cccnc1N 453.1, N-H in acetamide (CC(N)=O) 466.9; ΔH 898.2 - 920.0 = -21.8 kJ/mol

CC(=O)Nc1ncccc1C(N)=O + hydrogen fluoride (F) → CC(=O)Nc1ncc(F)cc1C(N)=O + hydrogen ([H][H]); broken C-H in CC(=O)Nc1ncccc1C(N)=O 480.4, F-H in hydrogen fluoride (F) 570.3; formed C-F in CC(=O)Nc1ncc(F)cc1C(N)=O 523.4, H-H in hydrogen ([H][H]) 435.4; ΔH 1050.7 - 958.8 = 91.9 kJ/mol